Enthalpies of isomers of C12H26ClNO2Si (calculated, isolated molecules, 298.15 K, ±0.012 eV)

isomer: ΔH relative to the lowest isomer listed (eV)
CO[C@]1(CCO)[C@H](C)C[C@@H](Cl)N[C@H]1[Si](C)(C)C: 0.295
CO[C@]1(CCO)[C@@H](C)C[C@@H](Cl)N[C@@H]1[Si](C)(C)C: 0.229
CO[C@]1(CCO)[C@H](C)C[C@H](Cl)N[C@H]1[Si](C)(C)C: 0.126
CO[C@]1(CCO)[C@@H](C)C[C@H](Cl)N[C@H]1[Si](C)(C)C: 0.000